**Vibrations of COc1nc2ncncc2nc1[C@@](O)(C(=O)O)[C@@H]1C[C@H]1S, C12H12N4O4S (computed, gas phase, harmonic)**

Harmonic vibrations (cm^-1): 32, 41, 57, 79, 84, 97, 114, 146, 153, 159, 186, 188, 236, 244, 259, 284, 295, 312, 336, 375, 376, 384, 418, 457, 490, 505, 542, 570, 599, 604, 620, 635, 657, 710, 723, 739, 748, 799, 834, 844, 854, 902, 931, 952, 964, 987, 1013, 1027, 1034, 1055, 1057, 1078, 1114, 1129, 1132, 1169, 1184, 1202, 1212, 1226, 1238, 1238, 1273, 1286, 1330, 1363, 1379, 1385, 1411, 1430, 1439, 1481, 1486, 1488, 1494, 1506, 1523, 1600, 1620, 1646, 1816, 2693, 3067, 3151, 3153, 3172, 3185, 3194, 3196, 3199, 3247, 3724, 3767
Zero-point energy: 152.0 kcal/mol
Entropy at 298.15 K (vibrations below 60 cm^-1 counted as 60): 591.2 J/(mol K)
Rotational constants (GHz): 0.366, 0.257, 0.165